Calculated bond dissociation enthalpy by substituent (isolated molecules, 298.15 K, from a machine-learned potential, ±2 kJ/mol)

substituent,molecule,product,bond dissociation enthalpy (kJ/mol)
4-cyanophenyl,CC(=O)OC(CN(C)C)c1ccc(C#N)cc1,CC(=O)O[CH]c1ccc(C#N)cc1 + [CH2]N(C)C,285.3
4-aminophenyl,CC(=O)OC(CN(C)C)c1ccc(N)cc1,CC(=O)O[CH]c1ccc(N)cc1 + [CH2]N(C)C,289.0
phenyl,CC(=O)OC(CN(C)C)c1ccccc1,CC(=O)O[CH]c1ccccc1 + [CH2]N(C)C,290.0
formyl,CC(=O)OC(C=O)CN(C)C,CC(=O)O[CH]C=O + [CH2]N(C)C,298.4
cyano,CC(=O)OC(C#N)CN(C)C,CC(=O)O[CH]C#N + [CH2]N(C)C,308.8
methyl,CC(=O)OC(C)CN(C)C,C[CH]OC(C)=O + [CH2]N(C)C,337.9
H,CC(=O)OCCN(C)C,[CH2]OC(C)=O + [CH2]N(C)C,339.6
difluoromethyl,CC(=O)OC(CN(C)C)C(F)F,CC(=O)O[CH]C(F)F + [CH2]N(C)C,342.7
propargyl,C#CCC(CN(C)C)OC(C)=O,C#CC[CH]OC(C)=O + [CH2]N(C)C,344.0
cyanomethyl,CC(=O)OC(CC#N)CN(C)C,CC(=O)O[CH]CC#N + [CH2]N(C)C,350.0

substituent,molecule,product,bond dissociation enthalpy (kJ/mol)
phenyl,O=C(O)c1ccc(-c2ccccc2)o1,O=C(O)c1c[c]c(-c2ccccc2)o1 + [H],501.6
tert-butyl,CC(C)(C)c1ccc(C(=O)O)o1,CC(C)(C)c1[c]cc(C(=O)O)o1 + [H],501.8
ethyl,CCc1ccc(C(=O)O)o1,CCc1[c]cc(C(=O)O)o1 + [H],502.6
H,2-carboxyfuran (O=C(O)c1ccco1),O=C(O)c1c[c]co1 + [H],503.5
dimethylamino,CN(C)c1ccc(C(=O)O)o1,CN(C)c1[c]cc(C(=O)O)o1 + [H],504.3
mercapto,O=C(O)c1ccc(S)o1,O=C(O)c1c[c]c(S)o1 + [H],505.6
methoxy,COc1ccc(C(=O)O)o1,COc1[c]cc(C(=O)O)o1 + [H],506.3
formyl,O=Cc1ccc(C(=O)O)o1,O=Cc1[c]cc(C(=O)O)o1 + [H],508.3
cyano,N#Cc1ccc(C(=O)O)o1,N#Cc1[c]cc(C(=O)O)o1 + [H],508.3
bromo,O=C(O)c1ccc(Br)o1,O=C(O)c1c[c]c(Br)o1 + [H],508.5
chloro,O=C(O)c1ccc(Cl)o1,O=C(O)c1c[c]c(Cl)o1 + [H],509.0
peroxycarboxy,O=C(O)c1ccc(C(=O)OO)o1,O=C(OO)c1[c]cc(C(=O)O)o1 + [H],509.3
acetamido,CC(=O)Nc1ccc(C(=O)O)o1,CC(=O)Nc1[c]cc(C(=O)O)o1 + [H],510.0
nitroamino,O=C(O)c1ccc(N[N+](=O)[O-])o1,O=C(O)c1c[c]c(N[N+](=O)[O-])o1 + [H],510.0

substituent,molecule,product,bond dissociation enthalpy (kJ/mol)
dimethylamino,CN(C)c1cc2ccccc2[nH]1,CN(C)C1=Cc2ccccc2[N]1 + [H],341.0
amino,Nc1cc2ccccc2[nH]1,NC1=Cc2ccccc2[N]1 + [H],346.4
hydroxy,Oc1cc2ccccc2[nH]1,OC1=Cc2ccccc2[N]1 + [H],346.8
methoxy,COc1cc2ccccc2[nH]1,COC1=Cc2ccccc2[N]1 + [H],349.3
fluoro,Fc1cc2ccccc2[nH]1,FC1=Cc2ccccc2[N]1 + [H],360.0
acetamido,CC(=O)Nc1cc2ccccc2[nH]1,CC(=O)NC1=Cc2ccccc2[N]1 + [H],367.3
cyclopropyl,c1ccc2[nH]c(C3CC3)cc2c1,C1=C(C2CC2)[N]c2ccccc21 + [H],371.4
acetoxy,CC(=O)Oc1cc2ccccc2[nH]1,CC(=O)OC1=Cc2ccccc2[N]1 + [H],372.9
chloro,Clc1cc2ccccc2[nH]1,ClC1=Cc2ccccc2[N]1 + [H],374.1
methylthio,CSc1cc2ccccc2[nH]1,CSC1=Cc2ccccc2[N]1 + [H],375.2
bromo,Brc1cc2ccccc2[nH]1,BrC1=Cc2ccccc2[N]1 + [H],375.8
hydroxymethyl,OCc1cc2ccccc2[nH]1,OCC1=Cc2ccccc2[N]1 + [H],376.9
phenyl,c1ccc(-c2cc3ccccc3[nH]2)cc1,C1=C(c2ccccc2)[N]c2ccccc21 + [H],377.9
isopropyl,CC(C)c1cc2ccccc2[nH]1,CC(C)C1=Cc2ccccc2[N]1 + [H],379.5
tert-butyl,CC(C)(C)c1cc2ccccc2[nH]1,CC(C)(C)C1=Cc2ccccc2[N]1 + [H],379.6
ethyl,CCc1cc2ccccc2[nH]1,CCC1=Cc2ccccc2[N]1 + [H],380.3
benzyl,c1ccc(Cc2cc3ccccc3[nH]2)cc1,C1=C(Cc2ccccc2)[N]c2ccccc21 + [H],381.8
vinyl,C=Cc1cc2ccccc2[nH]1,C=CC1=Cc2ccccc2[N]1 + [H],382.2
carbamoyl,NC(=O)c1cc2ccccc2[nH]1,NC(=O)C1=Cc2ccccc2[N]1 + [H],383.8
H,indole (c1ccc2[nH]ccc2c1),C1=Cc2ccccc2[N]1 + [H],386.1
aminomethyl,NCc1cc2ccccc2[nH]1,NCC1=Cc2ccccc2[N]1 + [H],386.7
trifluoromethyl,FC(F)(F)c1cc2ccccc2[nH]1,FC(F)(F)C1=Cc2ccccc2[N]1 + [H],387.0
carboxy,O=C(O)c1cc2ccccc2[nH]1,O=C(O)C1=Cc2ccccc2[N]1 + [H],389.8
ethynyl,C#Cc1cc2ccccc2[nH]1,C#CC1=Cc2ccccc2[N]1 + [H],390.0
cyano,N#Cc1cc2ccccc2[nH]1,N#CC1=Cc2ccccc2[N]1 + [H],391.9
methylsulfonyl,CS(=O)(=O)c1cc2ccccc2[nH]1,CS(=O)(=O)C1=Cc2ccccc2[N]1 + [H],392.7
acetyl,CC(=O)c1cc2ccccc2[nH]1,CC(=O)C1=Cc2ccccc2[N]1 + [H],396.8
nitro,O=[N+]([O-])c1cc2ccccc2[nH]1,O=[N+]([O-])C1=Cc2ccccc2[N]1 + [H],397.2
formyl,O=Cc1cc2ccccc2[nH]1,O=CC1=Cc2ccccc2[N]1 + [H],399.1
methoxycarbonyl,COC(=O)c1cc2ccccc2[nH]1,COC(=O)C1=Cc2ccccc2[N]1 + [H],404.0